Computed proton affinities (gas phase, 298.15 K, machine-learned potential, ±1.9 kJ/mol)

OCC1CCCCNC1:

ion formed: atom, proton affinity (kJ/mol)
- OCC1CCCC[NH2+]C1: N, 984

C=CCC(=O)N=[N+]=[N-]:

- C=CCC(=[OH+])N=[N+]=[N-]: O, 829

OC1(Br)CCSCS1:

- OC1(Br)CC[SH+]CS1: S, 824
- OC1(Br)CCSC[SH+]1: S, 812